**Computed isomers of C16H27F4NO2Si (isolated molecules, 298.15 K, machine-learned potential, ±0.3 kcal/mol)**

isomer	relative enthalpy (kcal/mol)
C[Si](C)(C)O[C@H]1CNC[C@H](/C=C/[C@H]2CCC[C@@H]2OC(F)(F)F)[C@H]1F	0.0
C[Si](C)(C)O[C@H]1CNC[C@H](/C=C/[C@H]2CCC[C@@H]2OC(F)(F)F)[C@@H]1F	1.0
C[Si](C)(C)O[C@H]1CNC[C@H](/C=C\[C@H]2CCC[C@@H]2OC(F)(F)F)[C@@H]1F	2.7